# Calculated conformers (isolated molecules, atoms numbered as in the SMILES, hydrogens last, machine-learned potential, ±0.1 kcal/mol)

## C#C/C=C\c1cccc(-c2ccccc2)c1

conformer: shape | energy above the lowest (kcal/mol)
1: C3-C4-C5-C6 -163°; C8-C9-C10-C11 -38° | 0.00
2: C3-C4-C5-C6 -6°; C8-C9-C10-C11 140° | 0.31
3: C3-C4-C5-C6 2°; C8-C9-C10-C11 141° | 0.31

## N#C[C@](O)(F)CBr

1: C2-C3-O4-H8 168°; C2-C3-C6-Br7 -175° | 0.00
2: C2-C3-O4-H8 -45°; C2-C3-C6-Br7 -59° | 0.92
3: C2-C3-O4-H8 -51°; C2-C3-C6-Br7 59° | 0.99
4: C2-C3-O4-H8 79°; C2-C3-C6-Br7 -67° | 2.37
5: C2-C3-O4-H8 51°; C2-C3-C6-Br7 -180° | 5.51

## O=C[C@H]1CCN(C=O)C(=O)C1

1: O1-C2-C3-C4 -117°; C5-N6-C7-O8 1° | 0.00
2: O1-C2-C3-C4 -113°; C5-N6-C7-O8 -2° | 0.25
3: O1-C2-C3-C4 -115°; C5-N6-C7-O8 2° | 0.79
4: O1-C2-C3-C4 116°; C5-N6-C7-O8 1° | 0.92
5: O1-C2-C3-C4 -129°; C5-N6-C7-O8 -1° | 2.43

## C=C(N)CO/C=C/OC

1: C1-C2-N3-H12 -151°; C1-C2-C4-O5 132°; C2-C4-O5-C6 -69°; C4-O5-C6-C7 -141°; C6-C7-O8-C9 -2° | 0.00
2: C1-C2-N3-H12 -153°; C1-C2-C4-O5 143°; C2-C4-O5-C6 -75°; C4-O5-C6-C7 5°; C6-C7-O8-C9 0° | 0.28
3: C1-C2-N3-H12 147°; C1-C2-C4-O5 -134°; C2-C4-O5-C6 -169°; C4-O5-C6-C7 -134°; C6-C7-O8-C9 -2° | 0.62
4: C1-C2-N3-H12 -152°; C1-C2-C4-O5 142°; C2-C4-O5-C6 -73°; C4-O5-C6-C7 1°; C6-C7-O8-C9 -137° | 0.98
5: C1-C2-N3-H12 -162°; C1-C2-C4-O5 -140°; C2-C4-O5-C6 64°; C4-O5-C6-C7 137°; C6-C7-O8-C9 3° | 1.11

## C=CO[C@H](/C=C/OC(F)(F)F)c1ccc(N)cc1

1: C1-C2-O3-C4 -3°; C2-O3-C4-C5 -162°; O3-C4-C5-C6 -127°; C5-C6-O7-C8 -174°; C6-O7-C8-F9 180° | 0.00
2: C1-C2-O3-C4 -2°; C2-O3-C4-C5 -165°; O3-C4-C5-C6 0°; C5-C6-O7-C8 175°; C6-O7-C8-F9 -61° | 0.56
3: C1-C2-O3-C4 -3°; C2-O3-C4-C5 -163°; O3-C4-C5-C6 0°; C5-C6-O7-C8 164°; C6-O7-C8-F9 59° | 0.57
4: C1-C2-O3-C4 0°; C2-O3-C4-C5 -78°; O3-C4-C5-C6 -127°; C5-C6-O7-C8 -180°; C6-O7-C8-F9 60° | 1.20
5: C1-C2-O3-C4 8°; C2-O3-C4-C5 -82°; O3-C4-C5-C6 -6°; C5-C6-O7-C8 171°; C6-O7-C8-F9 61° | 1.31

## CC(=O)OC1=C[C@H](Cl)C1

1: C1-C2-O4-C5 180°; C2-O4-C5-C6 0° | 0.00
2: C1-C2-O4-C5 -178°; C2-O4-C5-C6 -180° | 1.13
3: C1-C2-O4-C5 9°; C2-O4-C5-C6 13° | 6.15
4: C1-C2-O4-C5 -8°; C2-O4-C5-C6 131° | 6.54